## Reaction enthalpies from bond strengths (calculated, gas phase, 298.15 K, bond dissociation enthalpies in kJ/mol, ±3 kJ/mol)

CC(C)(C)c1cccc(C(=O)OCC=O)c1 + water, O → O=CCOO + CC(C)(C)c1cccc(C=O)c1: ΔH 344 kJ/mol
  broken: O-C in CC(C)(C)c1cccc(C(=O)OCC=O)c1 419, O-H in water, O 496
  formed: O-O in O=CCOO 190, C-H in CC(C)(C)c1cccc(C=O)c1 381